Bond dissociation enthalpies (calculated, isolated molecules, 298.15 K, machine-learned potential, ±0.5 kcal/mol)

BrCSCCc1ccccc1

bond: radicals formed | bond dissociation enthalpy (kcal/mol)
- C-H: BrCSCCc1cc[c]cc1 + [H] (hydrogen atom) | 113.0
- C-H: BrCSCCc1[c]cccc1 + [H] (hydrogen atom) | 112.7
- C-H: BrCSCCc1c[c]ccc1 + [H] (hydrogen atom) | 112.6
- C-C: [CH2]CSCBr + [c]1ccccc1 (phenyl radical) | 102.7
- C-H: BrCS[CH]Cc1ccccc1 + [H] (hydrogen atom) | 95.7
- C-H: Br[CH]SCCc1ccccc1 + [H] (hydrogen atom) | 93.1
- C-H: BrCSC[CH]c1ccccc1 + [H] (hydrogen atom) | 86.9
- C-S: [S]CBr + [CH2]Cc1ccccc1 | 77.4
- C-S: [CH2]Br + [S]CCc1ccccc1 | 74.1
- C-C: [CH2]SCBr + [CH2]c1ccccc1 (benzyl radical) | 72.7
- C-Br: [Br] (bromine atom) + [CH2]SCCc1ccccc1 | 63.6

BrCSCc1ccccc1

- C-H: BrCSCc1[c]cccc1 + [H] (hydrogen atom) | 113.1
- C-H: BrCSCc1cc[c]cc1 + [H] (hydrogen atom) | 113.0
- C-H: BrCSCc1c[c]ccc1 + [H] (hydrogen atom) | 112.7
- C-C: [CH2]SCBr + [c]1ccccc1 (phenyl radical) | 98.5
- C-H: Br[CH]SCc1ccccc1 + [H] (hydrogen atom) | 94.6
- C-H: BrCS[CH]c1ccccc1 + [H] (hydrogen atom) | 86.4
- C-S: [CH2]Br + [S]Cc1ccccc1 | 75.6
- C-S: [S]CBr + [CH2]c1ccccc1 (benzyl radical) | 65.4
- C-Br: [Br] (bromine atom) + [CH2]SCc1ccccc1 | 64.4

C#CCCSCBr

- C-H: [C]#CCCSCBr + [H] (hydrogen atom) | 133.5
- C-C: [C]#C + [CH2]CSCBr | 123.2
- C-H: C#CC[CH]SCBr + [H] (hydrogen atom) | 94.5
- C-H: C#CCCS[CH]Br + [H] (hydrogen atom) | 92.7
- C-H: C#C[CH]CSCBr + [H] (hydrogen atom) | 87.1
- C-S: C#CC[CH2] + [S]CBr | 75.9
- C-S: C#CCC[S] + [CH2]Br | 72.7
- C-C: C#C[CH2] + [CH2]SCBr | 72.0
- C-Br: C#CCCS[CH2] + [Br] (bromine atom) | 62.2

C#CCCSCC#CC

- C-H: [C]#CCCSCC#CC + [H] (hydrogen atom) | 133.3
- C-C: [C]#CCSCCC#C + [CH3] (methyl radical) | 126.1
- C-C: [C]#C + [CH2]CSCC#CC | 123.8
- C-C: C#CCCS[CH2] + [C]#CC | 116.0
- C-H: C#CC[CH]SCC#CC + [H] (hydrogen atom) | 94.7
- C-H: C#CCCSCC#C[CH2] + [H] (hydrogen atom) | 90.9
- C-H: C#C[CH]CSCC#CC + [H] (hydrogen atom) | 87.7
- C-H: C#CCCS[CH]C#CC + [H] (hydrogen atom) | 81.9
- C-S: C#CC[CH2] + CC#CC[S] | 75.9
- C-C: C#C[CH2] + [CH2]SCC#CC | 71.9
- C-S: C#CCC[S] + [CH2]C#CC | 61.8

C#CCCSCOC(F)(F)F

- C-H: [C]#CCCSCOC(F)(F)F + [H] (hydrogen atom) | 133.4
- C-F: C#CCCSCO[C](F)F + [F] (fluorine atom) | 127.2
- C-C: [C]#C + [CH2]CSCOC(F)(F)F | 123.4
- C-O: C#CCCSC[O] + F[C](F)F | 100.7
- C-H: C#CC[CH]SCOC(F)(F)F + [H] (hydrogen atom) | 96.3
- C-H: C#CCCS[CH]OC(F)(F)F + [H] (hydrogen atom) | 94.1
- C-O: C#CCCS[CH2] + [O]C(F)(F)F | 89.4
- C-H: C#C[CH]CSCOC(F)(F)F + [H] (hydrogen atom) | 87.3
- C-S: C#CC[CH2] + FC(F)(F)OC[S] | 75.3
- C-S: C#CCC[S] + [CH2]OC(F)(F)F | 73.0
- C-C: C#C[CH2] + [CH2]SCOC(F)(F)F | 72.7

C#CCSCBr

- C-H: [C]#CCSCBr + [H] (hydrogen atom) | 133.6
- C-C: [C]#C + [CH2]SCBr | 118.0
- C-H: C#CCS[CH]Br + [H] (hydrogen atom) | 94.9
- C-H: C#C[CH]SCBr + [H] (hydrogen atom) | 84.8
- C-S: C#CC[S] + [CH2]Br | 74.8
- C-Br: C#CCS[CH2] + [Br] (bromine atom) | 63.8
- C-S: C#C[CH2] + [S]CBr | 63.7